Reaction thermochemistry (calculated, gas phase, 298.15 K, ±0.03 eV)

reaction	ΔH (eV)
CN(C)CNC(=O)C(N)C#N + water (O) = CN(C)CN + N#CC(N)C(=O)O	0.423
CN(C)CNC(=O)C(N)C#N + chlorine (ClCl) = CN(C)C(Cl)NC(=O)C(N)C#N + hydrogen chloride (Cl)	-1.404
CN(C)CNC(=O)C(N)C#N + water (O) = CN(C)CNC(=O)C(N)C(N)=O	-1.209
CN(C)CNC(=O)C(N)C#N + chlorine (ClCl) = CN(C)CNC(=O)C(N)(Cl)C#N + hydrogen chloride (Cl)	-1.228